Tautomers (computed, gas phase, 298.15 K, ±0.02 eV)

| tautomer A | tautomer B | ΔH (A to B) (eV) | ΔG (A to B) (eV) |
| --- | --- | --- | --- |
| CSc1cnc(NC(C)=O)cn1 | CSc1cnc(N=C(C)O)cn1 | 0.258 | 0.299 |
| CSc1cnc(NC(C)=O)cn1 | C=C(O)N=c1cnc(SC)c[nH]1 | 1.560 | 1.595 |
| CSc1cnc(NC(C)=O)cn1 | C=C(O)Nc1cnc(SC)cn1 | 0.994 | 1.025 |
| CSc1cnc(NC(C)=O)cn1 | CSc1c[nH]c(=NC(C)=O)cn1 | 0.499 | 0.514 |
| CC(=O)Oc1ccc(Cc2ccccc2)nn1 | C=C(O)Oc1ccc(Cc2ccccc2)nn1 | 0.878 | 0.927 |
| c1ccc(-c2ccc3nc(C4CC4)[nH]c3c2)cc1 | c1ccc(-c2ccc3[nH]c(C4CC4)nc3c2)cc1 | 0.006 | 0.002 |
| COC(=O)CCC(C)C(C)C | COC(O)=CCC(C)C(C)C | 1.070 | 1.068 |
| CSC1CC(C=O)OC1=O | CSC1=C(O)OC(C=O)C1 | 0.951 | 0.930 |
| CSC1CC(C=O)OC1=O | CSC1=C(O)OC(=CO)C1 | 1.114 | 1.094 |
| CSC1CC(C=O)OC1=O | CSC1CC(=CO)OC1=O | 0.305 | 0.303 |
| O=C(O)c1cccc(S(=O)(=O)NC[N+](=O)[O-])c1 | O=C(O)c1cccc(S(=O)(=O)NC=[N+]([O-])O)c1 | 0.514 | 0.499 |
| COC(=O)c1ccc2nc(C=O)[nH]c2c1 | COC(=O)c1ccc2c(c1)=NC(C=O)N=2 | 1.611 | 1.583 |
| COC(=O)c1ccc2nc(C=O)[nH]c2c1 | COC(=O)c1ccc2c(c1)=NC(=CO)N=2 | 1.053 | 1.058 |
| COC(=O)c1ccc2nc(C=O)[nH]c2c1 | COC(=O)c1ccc2[nH]c(C=O)nc2c1 | -0.008 | -0.012 |
| COC(=O)c1ccc2nc(C=O)[nH]c2c1 | COC(=O)C1C=CC2=NC(C=O)=NC2=C1 | 1.813 | 1.785 |
| CC(C)c1cccc(C(N)=O)c1 | CC(C)c1cccc(C(=N)O)c1 | 0.494 | 0.507 |